## Calculated vibrations (isolated molecules, harmonic)

### CC(=O)c1cccc(NN)c1, C8H10N2O

Frequencies (harmonic, cm-1): 49, 110, 142, 153, 171, 218, 270, 357, 362, 422, 452, 467, 519, 552, 596, 644, 659, 702, 729, 796, 892, 900, 910, 957, 988, 1003, 1012, 1047, 1094, 1112, 1174, 1191, 1265, 1306, 1320, 1332, 1369, 1392, 1462, 1479, 1488, 1508, 1540, 1638, 1654, 1696, 1743, 3048, 3120, 3167, 3172, 3195, 3213, 3215, 3450, 3561, 3602
Zero-point energy: 452 kJ/mol
Entropy at 298.15 K (vibrations below 60 cm^-1 counted as 60): 416.7 J/(mol K)
Rotational constants (GHz): 1.857, 0.776, 0.552

### CC(=O)c1cccc(NN)c1C(=O)O, C9H10N2O3

Frequencies (harmonic, cm-1): 26, 63, 97, 118, 123, 154, 177, 215, 227, 266, 286, 300, 354, 393, 426, 490, 532, 567, 577, 598, 620, 650, 657, 725, 742, 794, 799, 823, 899, 906, 957, 995, 1000, 1037, 1083, 1118, 1143, 1180, 1213, 1217, 1290, 1322, 1330, 1356, 1384, 1395, 1454, 1469, 1482, 1506, 1550, 1635, 1636, 1695, 1761, 1769, 3047, 3120, 3162, 3186, 3202, 3237, 3481, 3562, 3584, 3771
Zero-point energy: 490 kJ/mol
Entropy at 298.15 K (vibrations below 60 cm^-1 counted as 60): 478.4 J/(mol K)
Rotational constants (GHz): 1.079, 0.586, 0.410

### CC(=O)c1cccc(NS(=O)(=O)[C@@H]2CS[C@@H](OC(F)(F)F)C2)c1, C13H14F3NO4S2

Frequencies (harmonic, cm-1): 15, 24, 35, 39, 43, 54, 89, 101, 113, 139, 162, 170, 177, 187, 211, 230, 266, 269, 299, 336, 351, 382, 406, 423, 444, 468, 475, 488, 509, 539, 552, 571, 594, 604, 618, 630, 653, 659, 666, 708, 738, 751, 788, 807, 832, 862, 887, 899, 926, 928, 929, 942, 965, 996, 1004, 1018, 1031, 1045, 1048, 1096, 1108, 1119, 1147, 1171, 1188, 1194, 1216, 1227, 1234, 1256, 1267, 1294, 1299, 1308, 1322, 1338, 1343, 1361, 1367, 1389, 1396, 1433, 1477, 1482, 1488, 1493, 1502, 1527, 1638, 1650, 1750, 3047, 3070, 3079, 3083, 3118, 3124, 3154, 3156, 3168, 3184, 3196, 3212, 3224, 3563
Zero-point energy: 709 kJ/mol
Entropy at 298.15 K (vibrations below 60 cm^-1 counted as 60): 643.4 J/(mol K)
Rotational constants (GHz): 0.261, 0.217, 0.138